Deprotonation enthalpies of CC(CN(C)C)C(N)=O (calculated, gas phase, 298.15 K, from a machine-learned potential, ±2 kJ/mol):

| ion formed | atom | deprotonation enthalpy (kJ/mol) |
| --- | --- | --- |
| CC(CN(C)C)C([NH-])=O | N | 1512 |
| C[C-](CN(C)C)C(N)=O | C | 1562 |